Conformers, calculated (gas phase, atoms numbered as in the SMILES, hydrogens last, machine-learned potential, ±0.1 kcal/mol):

COc1c(C#N)cccc1CCCC1CCCCC1

{"conformer": "1", "shape": "C1-O2-C3-C4 79°; C9-C10-C11-C12 95°; C10-C11-C12-C13 -179°; C11-C12-C13-C14 -176°; C12-C13-C14-C15 175°; C13 on C14 equatorial", "delta_e_kcal_per_mol": 0.00}
{"conformer": "2", "shape": "C1-O2-C3-C4 -38°; C9-C10-C11-C12 -104°; C10-C11-C12-C13 63°; C11-C12-C13-C14 176°; C12-C13-C14-C15 64°; C13 on C14 equatorial", "delta_e_kcal_per_mol": 0.25}
{"conformer": "3", "shape": "C1-O2-C3-C4 -80°; C9-C10-C11-C12 -94°; C10-C11-C12-C13 -178°; C11-C12-C13-C14 -176°; C12-C13-C14-C15 -60°; C13 on C14 equatorial", "delta_e_kcal_per_mol": 0.79}
{"conformer": "4", "shape": "C1-O2-C3-C4 -78°; C9-C10-C11-C12 -6°; C10-C11-C12-C13 -177°; C11-C12-C13-C14 -176°; C12-C13-C14-C15 174°; C13 on C14 equatorial", "delta_e_kcal_per_mol": 1.16}
{"conformer": "5", "shape": "C1-O2-C3-C4 79°; C9-C10-C11-C12 -16°; C10-C11-C12-C13 -65°; C11-C12-C13-C14 -98°; C12-C13-C14-C15 60°; C13 on C14 equatorial", "delta_e_kcal_per_mol": 3.02}

CC(=O)[C@]1(C(C)(C)CCl)CC[C@H](NP(C)C)C1

{"conformer": "1", "shape": "C1-C2-C4-C5 95°; C2-C4-C5-C6 66°; C4-C5-C8-Cl9 -179°; C11-C12-N13-P14 73°; C12-N13-P14-C15 -83°", "delta_e_kcal_per_mol": 0.00}
{"conformer": "2", "shape": "C1-C2-C4-C5 95°; C2-C4-C5-C6 -53°; C4-C5-C8-Cl9 -177°; C11-C12-N13-P14 74°; C12-N13-P14-C15 -97°", "delta_e_kcal_per_mol": 0.05}
{"conformer": "3", "shape": "C1-C2-C4-C5 94°; C2-C4-C5-C6 -53°; C4-C5-C8-Cl9 82°; C11-C12-N13-P14 69°; C12-N13-P14-C15 -170°", "delta_e_kcal_per_mol": 0.15}
{"conformer": "4", "shape": "C1-C2-C4-C5 -94°; C2-C4-C5-C6 173°; C4-C5-C8-Cl9 176°; C11-C12-N13-P14 164°; C12-N13-P14-C15 -162°", "delta_e_kcal_per_mol": 0.33}
{"conformer": "5", "shape": "C1-C2-C4-C5 -94°; C2-C4-C5-C6 -67°; C4-C5-C8-Cl9 179°; C11-C12-N13-P14 65°; C12-N13-P14-C15 -171°", "delta_e_kcal_per_mol": 1.22}

CC(=O)[C@]1(C(C)(C)CCl)CC[C@@H](NP(C)C)C1

{"conformer": "1", "shape": "C1-C2-C4-C5 -97°; C2-C4-C5-C6 171°; C4-C5-C8-Cl9 68°; C11-C12-N13-P14 -82°; C12-N13-P14-C15 -165°", "delta_e_kcal_per_mol": 0.00}
{"conformer": "2", "shape": "C1-C2-C4-C5 -96°; C2-C4-C5-C6 173°; C4-C5-C8-Cl9 177°; C11-C12-N13-P14 -180°; C12-N13-P14-C15 90°", "delta_e_kcal_per_mol": 0.10}
{"conformer": "3", "shape": "C1-C2-C4-C5 104°; C2-C4-C5-C6 -170°; C4-C5-C8-Cl9 -67°; C11-C12-N13-P14 -82°; C12-N13-P14-C15 93°", "delta_e_kcal_per_mol": 0.58}
{"conformer": "4", "shape": "C1-C2-C4-C5 -98°; C2-C4-C5-C6 -66°; C4-C5-C8-Cl9 174°; C11-C12-N13-P14 -179°; C12-N13-P14-C15 90°", "delta_e_kcal_per_mol": 0.92}
{"conformer": "5", "shape": "C1-C2-C4-C5 -177°; C2-C4-C5-C6 -178°; C4-C5-C8-Cl9 176°; C11-C12-N13-P14 -167°; C12-N13-P14-C15 -99°", "delta_e_kcal_per_mol": 1.38}

c1nscc1C[C@H]1CS[C@H]2CSCC[C@@H]12

{"conformer": "1", "shape": "C4-C5-C6-C7 -68°; C5-C6-C7-C8 177°; S9 on C10 axial; C7 on C15 equatorial", "delta_e_kcal_per_mol": 0.00}
{"conformer": "2", "shape": "C4-C5-C6-C7 -98°; C5-C6-C7-C8 67°; S9 on C10 axial; C7 on C15 equatorial", "delta_e_kcal_per_mol": 0.31}
{"conformer": "3", "shape": "C4-C5-C6-C7 -66°; C5-C6-C7-C8 -179°", "delta_e_kcal_per_mol": 1.83}
{"conformer": "4", "shape": "C4-C5-C6-C7 -106°; C5-C6-C7-C8 61°", "delta_e_kcal_per_mol": 1.85}
{"conformer": "5", "shape": "C4-C5-C6-C7 -102°; C5-C6-C7-C8 68°", "delta_e_kcal_per_mol": 2.15}